**Reaction enthalpies from bond strengths (computed, gas phase, 298.15 K, bond dissociation enthalpies in kcal/mol, machine-learned potential, ±0.5 kcal/mol)**

CCC1COC(S)C1 + N → NC1COC(S)C1 + CC; broken C-C in CCC1COC(S)C1 86.9, N-H in N 107.2; formed C-N in NC1COC(S)C1 84.9, C-H in CC 101.0; ΔH 194.1 - 185.9 = 8.2 kcal/mol